Computed conformers (gas phase, atoms numbered as in the SMILES, hydrogens last, ±0.1 kcal/mol):

NN[C@@H]1CCCC[C@@H]1OC[C@H]1CC[C@@H](C(=O)Nc2ncon2)CC1:

conformer: shape, energy above the lowest (kcal/mol)
- 1: H25-N1-N2-C3 -85°; N1-N2-C3-C4 -60°; C7-C8-O9-C10 84°; C8-O9-C10-C11 -171°; O9-C10-C11-C12 -57°, 0.00
- 2: H25-N1-N2-C3 -157°; N1-N2-C3-C4 -59°; C7-C8-O9-C10 80°; C8-O9-C10-C11 178°; O9-C10-C11-C12 -66°, 3.44
- 3: H25-N1-N2-C3 152°; N1-N2-C3-C4 179°; C7-C8-O9-C10 77°; C8-O9-C10-C11 -180°; O9-C10-C11-C12 60°, 3.53
- 4: H25-N1-N2-C3 -30°; N1-N2-C3-C4 -76°; C7-C8-O9-C10 167°; C8-O9-C10-C11 -168°; O9-C10-C11-C12 65°, 3.62
- 5: H25-N1-N2-C3 156°; N1-N2-C3-C4 -73°; C7-C8-O9-C10 73°; C8-O9-C10-C11 170°; O9-C10-C11-C12 172°, 3.99

NN[C@@H]1CCCC[C@H]1OC[C@H]1CC[C@@H](C(=O)Nc2ncon2)CC1:

- 1: H25-N1-N2-C3 -152°; N1-N2-C3-C4 73°; C7-C8-O9-C10 -71°; C8-O9-C10-C11 -163°; O9-C10-C11-C12 -65°, 0.00
- 2: H25-N1-N2-C3 112°; N1-N2-C3-C4 -152°; C7-C8-O9-C10 -152°; C8-O9-C10-C11 -161°; O9-C10-C11-C12 61°; hydrogen bond N1-H···N22 2.24 Å, 1.73
- 3: H25-N1-N2-C3 28°; N1-N2-C3-C4 -161°; C7-C8-O9-C10 -80°; C8-O9-C10-C11 -111°; O9-C10-C11-C12 -63°, 2.33
- 4: H25-N1-N2-C3 95°; N1-N2-C3-C4 -175°; C7-C8-O9-C10 -78°; C8-O9-C10-C11 180°; O9-C10-C11-C12 179°; hydrogen bond N1-H···O9 2.14 Å, 2.91
- 5: H25-N1-N2-C3 -154°; N1-N2-C3-C4 -63°; C7-C8-O9-C10 -148°; C8-O9-C10-C11 165°; O9-C10-C11-C12 171°, 4.52

NN[C@@H]1CCCC[C@H]1OC[C@H]1CC[C@H](C(=O)Nc2ncon2)CC1:

- 1: H25-N1-N2-C3 88°; N1-N2-C3-C4 -70°; C7-C8-O9-C10 -76°; C8-O9-C10-C11 176°; O9-C10-C11-C12 176°; N2 on C3 axial; O9 on C8 axial; C10 on C11 equatorial; C15 on C14 equatorial, 0.00
- 2: H25-N1-N2-C3 -86°; N1-N2-C3-C4 -70°; C7-C8-O9-C10 -152°; C8-O9-C10-C11 -174°; O9-C10-C11-C12 -61°; N2 on C3 axial; O9 on C8 axial; C10 on C11 equatorial; C15 on C14 equatorial, 3.74
- 3: H25-N1-N2-C3 -89°; N1-N2-C3-C4 -162°; C7-C8-O9-C10 -66°; C8-O9-C10-C11 -172°; O9-C10-C11-C12 -65°, 5.19
- 4: H25-N1-N2-C3 -32°; N1-N2-C3-C4 67°; C7-C8-O9-C10 -68°; C8-O9-C10-C11 -164°; O9-C10-C11-C12 -177°, 6.05
- 5: H25-N1-N2-C3 31°; N1-N2-C3-C4 64°; C7-C8-O9-C10 -77°; C8-O9-C10-C11 -114°; O9-C10-C11-C12 -59°, 7.50

C=C/C=C\C(=O)c1ccc([N+](=O)[O-])cc1:

- 1: C1-C2-C3-C4 -179°; C3-C4-C5-O6 19°; C4-C5-C7-C8 -160°; C9-C10-N11-O12 3°, 0.00
- 2: C1-C2-C3-C4 -179°; C3-C4-C5-O6 -134°; C4-C5-C7-C8 23°; C9-C10-N11-O12 2°, 1.62
- 3: C1-C2-C3-C4 -40°; C3-C4-C5-O6 128°; C4-C5-C7-C8 -19°; C9-C10-N11-O12 179°, 4.27
- 4: C1-C2-C3-C4 37°; C3-C4-C5-O6 -40°; C4-C5-C7-C8 -19°; C9-C10-N11-O12 -179°, 4.95
- 5: C1-C2-C3-C4 45°; C3-C4-C5-O6 50°; C4-C5-C7-C8 14°; C9-C10-N11-O12 -1°, 5.97